Conformers, calculated (isolated molecules, atoms numbered as in the SMILES, hydrogens last, ±0.4 kJ/mol)

**CC[C@H](Cn1nnc(N)n1)/N=N/c1c[nH]c(P(C)C)n1**

| conformer | shape | energy above the lowest (kJ/mol) |
| --- | --- | --- |
| 1 | C1-C2-C3-C4 -178°; C2-C3-C4-N5 59°; C3-C4-N5-N6 -111°; N7-C8-N9-H29 -25°; C2-C3-N11-N12 -115° | 0.00 |
| 2 | C1-C2-C3-C4 -179°; C2-C3-C4-N5 57°; C3-C4-N5-N6 -112°; N7-C8-N9-H29 -25°; C2-C3-N11-N12 -128° | 0.10 |
| 3 | C1-C2-C3-C4 -178°; C2-C3-C4-N5 60°; C3-C4-N5-N6 -111°; N7-C8-N9-H29 156°; C2-C3-N11-N12 -115° | 0.33 |
| 4 | C1-C2-C3-C4 -178°; C2-C3-C4-N5 177°; C3-C4-N5-N6 -86°; N7-C8-N9-H29 -25°; C2-C3-N11-N12 -123° | 1.94 |
| 5 | C1-C2-C3-C4 -69°; C2-C3-C4-N5 175°; C3-C4-N5-N6 -86°; N7-C8-N9-H29 153°; C2-C3-N11-N12 -131° | 4.63 |

**COC(=O)[C@H]1[C@H](NN)C[C@H]1C(=O)N[C@H]1C[C@]2(N)O[C@H](CN)C[C@H]2N1**

| conformer | shape | energy above the lowest (kJ/mol) |
| --- | --- | --- |
| 1 | C1-O2-C3-O4 -3°; O2-C3-C5-C6 -153°; C5-C6-N7-N8 76°; C6-N7-N8-H31 24°; C9-C10-C11-O12 54° | 0.00 |
| 2 | C1-O2-C3-O4 -3°; O2-C3-C5-C6 -141°; C5-C6-N7-N8 71°; C6-N7-N8-H31 92°; C9-C10-C11-O12 46°; hydrogen bond N8-H···O4 2.30 Å; hydrogen bond N17-H···O12 2.00 Å | 0.59 |
| 3 | C1-O2-C3-O4 -3°; O2-C3-C5-C6 153°; C5-C6-N7-N8 -178°; C6-N7-N8-H31 -31°; C9-C10-C11-O12 -174°; hydrogen bond N13-H···N17 2.27 Å; hydrogen bond N17-H···O4 2.29 Å | 8.48 |
| 4 | C1-O2-C3-O4 1°; O2-C3-C5-C6 -32°; C5-C6-N7-N8 83°; C6-N7-N8-H31 -87°; C9-C10-C11-O12 -13° | 9.13 |
| 5 | C1-O2-C3-O4 -6°; O2-C3-C5-C6 157°; C5-C6-N7-N8 -176°; C6-N7-N8-H31 -154°; C9-C10-C11-O12 179° | 18.31 |

**COC(=O)[C@H]1[C@H](NN)C[C@H]1C(=O)N[C@H]1C[C@@]2(N)O[C@@H](CN)C[C@H]2N1**

| conformer | shape | energy above the lowest (kJ/mol) |
| --- | --- | --- |
| 1 | C1-O2-C3-O4 1°; O2-C3-C5-C6 33°; C5-C6-N7-N8 -62°; C6-N7-N8-H31 -91°; C9-C10-C11-O12 39° | 0.00 |
| 2 | C1-O2-C3-O4 -1°; O2-C3-C5-C6 171°; C5-C6-N7-N8 -66°; C6-N7-N8-H31 86°; C9-C10-C11-O12 -17° | 0.32 |
| 3 | C1-O2-C3-O4 -4°; O2-C3-C5-C6 -153°; C5-C6-N7-N8 76°; C6-N7-N8-H31 23°; C9-C10-C11-O12 54° | 5.92 |
| 4 | C1-O2-C3-O4 -2°; O2-C3-C5-C6 176°; C5-C6-N7-N8 76°; C6-N7-N8-H31 25°; C9-C10-C11-O12 -103°; hydrogen bond N13-H···O4 2.15 Å | 18.02 |

**C/N=C(\Cc1ccc(C)cc1)OC**

| conformer | shape | energy above the lowest (kJ/mol) |
| --- | --- | --- |
| 1 | N2-C3-C4-C5 -79°; C3-C4-C5-C6 -62°; N2-C3-O12-C13 1° | 0.00 |
| 2 | N2-C3-C4-C5 -77°; C3-C4-C5-C6 -54°; N2-C3-O12-C13 1° | 0.15 |
| 3 | N2-C3-C4-C5 -79°; C3-C4-C5-C6 -38°; N2-C3-O12-C13 1° | 0.67 |
| 4 | N2-C3-C4-C5 111°; C3-C4-C5-C6 103°; N2-C3-O12-C13 -3° | 3.81 |
| 5 | N2-C3-C4-C5 111°; C3-C4-C5-C6 114°; N2-C3-O12-C13 -3° | 4.09 |